# Calculated conformers (isolated molecules, atoms numbered as in the SMILES, hydrogens last, from a machine-learned potential, ±0.4 kJ/mol)

## O=C[C@@]1(C(=O)O)[C@@H](B(O)O)C[C@@H]2CC[C@H]2[C@@H]1F

conformer,shape,ΔE (kJ/mol)
1,O1-C2-C3-C4 125°; C2-C3-C4-O5 138°; C3-C4-O6-H19 -176°; C3-C7-B8-O9 -71°; C7-B8-O9-H21 4°; hydrogen bond O9-H···O5 1.93 Å,0.00
2,O1-C2-C3-C4 58°; C2-C3-C4-O5 131°; C3-C4-O6-H19 12°; C3-C7-B8-O9 43°; C7-B8-O9-H21 -179°; hydrogen bond O6-H···O1 1.90 Å,6.02
3,O1-C2-C3-C4 -123°; C2-C3-C4-O5 -27°; C3-C4-O6-H19 178°; C3-C7-B8-O9 157°; C7-B8-O9-H21 -6°,6.66
4,O1-C2-C3-C4 145°; C2-C3-C4-O5 159°; C3-C4-O6-H19 -178°; C3-C7-B8-O9 -95°; C7-B8-O9-H21 176°; C2 on C3 equatorial; C4 on C3 axial; B8 on C7 axial; C13 on C12 equatorial; C14 on C15 equatorial; F17 on C16 equatorial,19.71
5,O1-C2-C3-C4 155°; C2-C3-C4-O5 -13°; C3-C4-O6-H19 179°; C3-C7-B8-O9 -94°; C7-B8-O9-H21 176°; C2 on C3 equatorial; C4 on C3 axial; B8 on C7 axial; C13 on C12 equatorial; C14 on C15 equatorial; F17 on C16 equatorial,21.61

## O=C[C@@]1(C(=O)O)[C@@H](B(O)O)C[C@H]2CC[C@@H]2[C@H]1F

conformer,shape,ΔE (kJ/mol)
1,O1-C2-C3-C4 -120°; C2-C3-C4-O5 -152°; C3-C4-O6-H19 176°; C3-C7-B8-O9 69°; C7-B8-O9-H21 -10°; C2 on C3 axial; C4 on C3 equatorial; B8 on C7 equatorial; C13 on C12 equatorial; C14 on C15 equatorial; F17 on C16 equatorial; hydrogen bond O9-H···O1 1.89 Å,0.00
2,O1-C2-C3-C4 -119°; C2-C3-C4-O5 22°; C3-C4-O6-H19 -178°; C3-C7-B8-O9 159°; C7-B8-O9-H21 178°; C2 on C3 axial; C4 on C3 equatorial; B8 on C7 equatorial; C13 on C12 equatorial; C14 on C15 equatorial; F17 on C16 equatorial; hydrogen bond O10-H···O5 1.93 Å,0.16
3,O1-C2-C3-C4 -113°; C2-C3-C4-O5 173°; C3-C4-O6-H19 -179°; C3-C7-B8-O9 -42°; C7-B8-O9-H21 180°; C2 on C3 axial; C4 on C3 equatorial; B8 on C7 equatorial; C13 on C12 equatorial; C14 on C15 equatorial; F17 on C16 equatorial,0.72
4,O1-C2-C3-C4 -108°; C2-C3-C4-O5 -11°; C3-C4-O6-H19 179°; C3-C7-B8-O9 142°; C7-B8-O9-H21 178°; C2 on C3 axial; C4 on C3 equatorial; B8 on C7 equatorial; C13 on C12 equatorial; C14 on C15 equatorial; F17 on C16 equatorial,12.93

## O=C[C@@]1(C(=O)O)[C@H](B(O)O)C[C@@H]2CC[C@H]2[C@@H]1F

conformer,shape,ΔE (kJ/mol)
1,O1-C2-C3-C4 37°; C2-C3-C4-O5 143°; C3-C4-O6-H19 9°; C3-C7-B8-O9 37°; C7-B8-O9-H21 -178°; C2 on C3 equatorial; C4 on C3 axial; B8 on C7 equatorial; C13 on C12 equatorial; C14 on C15 equatorial; F17 on C16 equatorial; hydrogen bond O6-H···O1 1.80 Å,0.00
2,O1-C2-C3-C4 -178°; C2-C3-C4-O5 147°; C3-C4-O6-H19 -179°; C3-C7-B8-O9 -157°; C7-B8-O9-H21 5°; C2 on C3 equatorial; C4 on C3 axial; B8 on C7 equatorial; C13 on C12 equatorial; C14 on C15 equatorial; F17 on C16 equatorial,2.51
3,O1-C2-C3-C4 -177°; C2-C3-C4-O5 -30°; C3-C4-O6-H19 -179°; C3-C7-B8-O9 -159°; C7-B8-O9-H21 3°; C2 on C3 equatorial; C4 on C3 axial; B8 on C7 equatorial; C13 on C12 equatorial; C14 on C15 equatorial; F17 on C16 equatorial,6.36
4,O1-C2-C3-C4 38°; C2-C3-C4-O5 141°; C3-C4-O6-H19 9°; C3-C7-B8-O9 32°; C7-B8-O9-H21 -177°; C2 on C3 equatorial; C4 on C3 axial; B8 on C7 equatorial; C13 on C12 equatorial; C14 on C15 equatorial; F17 on C16 equatorial; hydrogen bond O6-H···O1 1.82 Å,10.33
5,O1-C2-C3-C4 -122°; C2-C3-C4-O5 0°; C3-C4-O6-H19 -178°; C3-C7-B8-O9 -109°; C7-B8-O9-H21 2°; C2 on C3 equatorial; C4 on C3 axial; B8 on C7 equatorial; C13 on C12 equatorial; C14 on C15 equatorial; F17 on C16 equatorial; hydrogen bond O10-H···O1 1.97 Å,13.58

## CC[C@@H]1CC[C@@H]1CN

conformer,shape,ΔE (kJ/mol)
1,C1-C2-C3-C4 -68°; C5-C6-C7-N8 74°; C6-C7-N8-H22 59°,0.00
2,C1-C2-C3-C4 -76°; C5-C6-C7-N8 -177°; C6-C7-N8-H22 57°,0.33
3,C1-C2-C3-C4 -173°; C5-C6-C7-N8 -178°; C6-C7-N8-H22 -63°,2.61
4,C1-C2-C3-C4 -68°; C5-C6-C7-N8 -44°; C6-C7-N8-H22 -176°,4.57
5,C1-C2-C3-C4 -179°; C5-C6-C7-N8 -44°; C6-C7-N8-H22 -176°,5.41

## CC[C@@H]1CC[C@H]1CN

conformer,shape,ΔE (kJ/mol)
1,C1-C2-C3-C4 -67°; C5-C6-C7-N8 -68°; C6-C7-N8-H22 -59°,0.00
2,C1-C2-C3-C4 173°; C5-C6-C7-N8 -65°; C6-C7-N8-H22 57°,0.17
3,C1-C2-C3-C4 -69°; C5-C6-C7-N8 -71°; C6-C7-N8-H22 63°,0.28
4,C1-C2-C3-C4 -66°; C5-C6-C7-N8 174°; C6-C7-N8-H22 -64°,0.60
5,C1-C2-C3-C4 174°; C5-C6-C7-N8 58°; C6-C7-N8-H22 -168°,2.28

## CCc1coc(N)c1[C@@H](OC#N)c1cccc(S(N)(=O)=O)c1N

conformer,shape,ΔE (kJ/mol)
1,C1-C2-C3-C4 -109°; O5-C6-N7-H30 -3°; C6-C8-C9-O10 94°; C8-C9-O10-C11 -60°; C8-C9-C13-C14 -115°; hydrogen bond N23-H···O21 2.05 Å,0.00
2,C1-C2-C3-C4 87°; O5-C6-N7-H30 -8°; C6-C8-C9-O10 97°; C8-C9-O10-C11 -61°; C8-C9-C13-C14 -110°; hydrogen bond N23-H···O20 2.03 Å,2.26
3,C1-C2-C3-C4 1°; O5-C6-N7-H30 -16°; C6-C8-C9-O10 -18°; C8-C9-O10-C11 -179°; C8-C9-C13-C14 118°; hydrogen bond N7-H···O10 2.30 Å; hydrogen bond N23-H···O21 2.02 Å,11.17
4,C1-C2-C3-C4 90°; O5-C6-N7-H30 8°; C6-C8-C9-O10 90°; C8-C9-O10-C11 39°; C8-C9-C13-C14 -109°; hydrogen bond N23-H···O20 2.01 Å,12.23
5,C1-C2-C3-C4 105°; O5-C6-N7-H30 -107°; C6-C8-C9-O10 -21°; C8-C9-O10-C11 -55°; C8-C9-C13-C14 115°; hydrogen bond N23-H···O21 2.02 Å,12.73